Calculated reaction thermochemistry (gas phase, 298.15 K, ±0.03 eV):

reaction	heat of reaction (eV)	ΔG (eV)	log10 K
ammonia, N + O=C(O)[SiH2]Cc1ccc([N+](=O)[O-])cc1 ⇌ NC(=O)[SiH2]Cc1ccc([N+](=O)[O-])cc1 + water, O	-0.080	-0.090	1.5
ethylamine, CCN + C[SiH2]c1ccc(C(F)(F)F)cc1 ⇌ NCC[SiH2]c1ccc(C(F)(F)F)cc1 + methane, C	-0.082	0.045	-0.8
formaldehyde, C=O + CC[SiH2]CN ⇌ NC[SiH2]CC=O + methane, C	-0.612	-0.544	9.2
NC[SiH2]C(Cl)c1ccccc1 + hydrogen chloride, Cl ⇌ NC[SiH2]Cc1ccccc1 + chlorine, ClCl	1.164	1.140	-19.3
NC(Cl)[SiH2]c1ccncc1 + hydrogen chloride, Cl ⇌ NC[SiH2]c1ccncc1 + chlorine, ClCl	1.507	1.478	-25.0
Nc1ccc(C[SiH2]F)cc1[N+](=O)[O-] + water, O ⇌ Nc1ccc(C[SiH2]F)cc1 + nitric acid, O[N+](=O)[O-]	1.390	1.309	-22.1